**Computed bond lengths and angles (gas phase, atoms numbered as in the SMILES, hydrogens last)**

CCO[C@@]1(F)CC[C@@H](CC(=O)[C@@H]2CC[C@@H]2SC(F)(F)F)C1

bond     length (Å)
C1-C2    1.508
C2-O3    1.427
O3-C4    1.377
C4-F5    1.404
C4-C6    1.532
C6-C7    1.534
C7-C8    1.532
C8-C9    1.515
C9-C10   1.511
C10=O11  1.211
C10-C12  1.511
C12-C13  1.537
C13-C14  1.544
C14-C15  1.545
C15-S16  1.814
S16-C17  1.794
C17-F18  1.330
C17-F19  1.336
C17-F20  1.338
C8-C21   1.527
C21-C4   1.527
C15-C12  1.563

angle      value (degrees)
C1-C2-O3   107.5
C2-O3-C4   114.9
O3-C4-F5   108.4
O3-C4-C6   110.2
O3-C4-C21  116.3
F5-C4-C6   108.5
F5-C4-C21  106.8
C6-C4-C21  106.5
C4-C6-C7   105.6
C6-C7-C8   104.3
C7-C8-C9   114.6
C7-C8-C21  102.1
C9-C8-C21  113.2
C8-C9-C10  114.3

CCO[C@@]1(F)CC[C@@H](CC(=O)[C@H]2CC[C@H]2SC(F)(F)F)C1

bond     length (Å)
C1-C2    1.508
C2-O3    1.428
O3-C4    1.373
C4-F5    1.406
C4-C6    1.512
C6-C7    1.526
C7-C8    1.550
C8-C9    1.520
C9-C10   1.507
C10=O11  1.213
C10-C12  1.515
C12-C13  1.545
C13-C14  1.544
C14-C15  1.539
C15-S16  1.804
S16-C17  1.794
C17-F18  1.330
C17-F19  1.336
C17-F20  1.341
C8-C21   1.546
C21-C4   1.524
C15-C12  1.564

angle      value (degrees)
C1-C2-O3   107.4
C2-O3-C4   114.9
O3-C4-F5   108.6
O3-C4-C6   111.3
O3-C4-C21  117.2
F5-C4-C6   107.3
F5-C4-C21  107.0
C6-C4-C21  105.0
C4-C6-C7   102.5
C6-C7-C8   105.2
C7-C8-C9   111.5
C7-C8-C21  105.6
C9-C8-C21  112.2
C8-C9-C10  114.2

CCO[C@@]1(F)CC[C@H](CC(=O)[C@@H]2CC[C@@H]2SC(F)(F)F)C1

bond     length (Å)
C1-C2    1.509
C2-O3    1.428
O3-C4    1.383
C4-F5    1.393
C4-C6    1.526
C6-C7    1.543
C7-C8    1.540
C8-C9    1.514
C9-C10   1.508
C10=O11  1.214
C10-C12  1.515
C12-C13  1.546
C13-C14  1.544
C14-C15  1.539
C15-S16  1.804
S16-C17  1.794
C17-F18  1.341
C17-F19  1.330
C17-F20  1.336
C8-C21   1.526
C21-C4   1.521
C15-C12  1.563

angle      value (degrees)
C1-C2-O3   107.2
C2-O3-C4   116.1
O3-C4-F5   108.4
O3-C4-C6   107.5
O3-C4-C21  114.3
F5-C4-C6   111.3
F5-C4-C21  110.2
C6-C4-C21  105.0
C4-C6-C7   105.2
C6-C7-C8   105.8
C7-C8-C9   113.2
C7-C8-C21  102.8
C9-C8-C21  114.7
C8-C9-C10  114.3